Calculated positions (Å) and forces (eV/Å, ±0.009), distorted molecules. Atoms in the order of the SMILES, hydrogens last

C[C@H](CCO)OC(=O)CP(C)C

Energy above the relaxed shape: 0.218 eV

29
positions, forces
C 3.251 1.198 0.993 0.007 0.021 -0.007
C 1.747 1.265 0.863 0.002 -0.015 -0.012
C 1.040 1.105 2.196 0.006 -0.011 0.013
C -0.478 1.163 2.118 -0.010 0.000 0.005
O -0.953 2.388 1.598 0.001 0.000 -0.013
O 1.371 0.172 -0.016 -0.019 0.014 -0.020
C 0.368 0.378 -0.873 0.028 -0.006 0.010
O -0.237 1.423 -0.984 0.001 -0.006 0.002
C 0.039 -0.858 -1.649 0.031 0.053 0.038
P -1.260 -1.840 -0.744 0.303 -0.332 -0.116
C -1.434 -3.189 -2.023 -4.514 2.973 -0.084
C -2.719 -0.788 -1.099 -0.057 -0.225 -0.149
H 3.553 0.241 1.416 -0.001 0.000 0.004
H 3.730 1.319 0.024 -0.010 -0.006 0.008
H 3.597 1.993 1.652 0.004 -0.006 -0.002
H 1.443 2.194 0.384 0.000 0.009 -0.001
H 1.388 1.907 2.850 -0.002 -0.005 0.002
H 1.342 0.153 2.641 -0.003 0.012 0.001
H -0.859 0.315 1.539 0.002 -0.002 -0.002
H -0.889 1.072 3.123 0.005 -0.002 -0.008
H -0.812 2.360 0.644 -0.001 0.004 0.013
H -0.333 -0.568 -2.631 -0.002 -0.007 -0.009
H 0.922 -1.488 -1.744 -0.022 0.011 0.009
H -1.678 -2.710 -3.008 0.492 -0.514 0.653
H -0.631 -3.787 -2.056 2.817 -2.142 -0.154
H -2.364 -3.746 -1.743 0.895 0.156 -0.166
H -3.615 -1.305 -0.757 0.005 0.016 -0.003
H -2.639 0.151 -0.555 0.061 -0.010 0.019
H -2.815 -0.572 -2.163 -0.018 0.021 -0.029

CC(C)(C)CCC[SiH3]

Energy above the relaxed shape: 0.158 eV

26
positions, forces
C 1.653 1.308 0.833 -0.014 0.012 0.025
C 1.152 0.861 -0.538 0.081 -0.124 0.054
C 0.256 1.946 -1.133 0.035 0.021 -0.039
C 2.353 0.652 -1.459 1.374 -1.606 0.859
C 0.401 -0.475 -0.439 0.012 0.010 0.010
C -0.846 -0.498 0.437 -0.006 -0.006 0.017
C -1.500 -1.884 0.457 -0.015 0.030 0.008
Si -3.036 -1.957 1.519 0.016 -0.003 0.014
H 2.268 0.533 1.295 -0.004 0.007 -0.013
H 0.829 1.536 1.510 0.009 -0.003 -0.013
H 2.262 2.209 0.738 -0.002 -0.010 0.006
H -0.584 2.179 -0.479 0.003 -0.011 0.006
H 0.824 2.866 -1.282 -0.008 -0.001 0.002
H -0.141 1.636 -2.101 -0.004 -0.002 -0.002
H 2.030 0.337 -2.452 0.061 -0.077 0.034
H 3.086 -0.192 -1.021 -1.583 1.841 -0.968
H 2.927 1.574 -1.567 0.058 -0.065 0.046
H 1.099 -1.233 -0.068 0.000 0.008 -0.004
H 0.120 -0.786 -1.451 -0.003 -0.004 -0.003
H -1.571 0.235 0.076 -0.005 0.010 -0.007
H -0.591 -0.204 1.458 0.001 -0.008 -0.012
H -1.760 -2.184 -0.561 -0.004 -0.010 -0.011
H -0.785 -2.627 0.821 0.013 -0.009 0.004
H -4.044 -0.995 1.024 -0.003 0.001 0.000
H -3.629 -3.310 1.508 -0.005 -0.002 -0.005
H -2.704 -1.602 2.916 -0.006 0.004 -0.006

CS(=O)(=O)[C@H]1CCC=C[C@@H]1C=O

Energy above the relaxed shape: 0.341 eV

24
positions, forces
C 2.230 -1.992 -0.415 0.288 0.725 0.980
S 1.983 -0.230 -0.333 0.284 -0.898 0.878
O 2.800 0.293 0.746 -0.485 -0.343 -0.880
O 2.123 0.270 -1.665 0.121 0.454 -0.368
C 0.252 -0.126 0.149 0.411 4.621 0.389
C 0.151 0.847 1.406 -0.089 0.022 -0.665
C -1.304 0.901 1.918 0.420 -0.599 -0.618
C -2.281 1.125 0.790 0.495 0.355 -0.099
C -1.950 1.008 -0.495 0.914 -0.650 -0.402
C -0.601 0.472 -0.991 -0.222 -0.876 0.408
C -0.823 -0.577 -2.076 -0.208 0.102 1.445
O -0.541 -1.738 -1.940 0.173 -0.318 -0.195
H 1.546 -2.446 -1.086 -0.519 -0.181 -0.703
H 3.252 -2.104 -0.708 0.602 -0.180 -0.321
H 2.106 -2.397 0.580 -0.034 -0.028 0.227
H -0.056 -1.052 0.444 -0.881 -2.609 0.514
H 0.845 0.521 2.189 -0.259 -0.011 -0.190
H 0.475 1.871 1.116 -0.179 -0.678 0.019
H -1.383 1.683 2.668 -0.150 0.025 0.083
H -1.535 -0.061 2.392 -0.065 0.169 0.179
H -3.269 1.490 0.996 -0.285 0.040 0.323
H -2.648 1.242 -1.282 -0.271 0.077 -0.017
H -0.066 1.253 -1.511 0.314 0.489 0.048
H -1.339 -0.219 -2.942 -0.375 0.292 -1.035

CSCO/C=C\C(F)F

Energy above the relaxed shape: 0.149 eV

17
positions, forces
C -2.616 0.339 -0.280 -0.958 0.646 -0.247
S -1.692 1.854 0.109 0.072 -0.501 0.284
C -0.627 1.156 1.390 0.813 -0.391 -0.644
O 0.271 0.101 0.889 -0.456 1.472 -0.123
C 1.181 0.571 -0.038 0.112 -1.173 0.331
C 1.941 -0.300 -0.732 -1.190 0.739 0.864
C 1.765 -1.764 -0.637 0.535 -0.527 0.710
F 2.967 -2.340 -0.258 -0.431 0.194 -0.016
F 1.495 -2.298 -1.853 -0.255 -0.020 -0.159
H -3.184 0.010 0.612 0.333 0.101 -0.588
H -1.943 -0.427 -0.640 0.056 -0.133 0.024
H -3.328 0.624 -1.099 0.617 -0.354 0.805
H -1.206 0.686 2.183 0.095 0.021 -0.109
H -0.020 1.988 1.775 -0.220 -0.271 0.004
H 1.300 1.647 -0.127 -0.103 -0.144 0.062
H 2.693 0.113 -1.354 0.540 0.009 -0.589
H 1.002 -2.100 0.096 0.439 0.332 -0.608

C[S@](=O)[C@H](Cl)CCc1ccccc1

Energy above the relaxed shape: 7.770 eV

26
positions, forces
C 2.636 -2.182 1.347 2.856 -6.499 3.655
S 3.037 -0.900 0.534 1.048 5.577 -7.124
O 3.047 0.338 1.298 0.271 0.822 1.903
C 1.378 -0.606 -0.443 12.343 0.958 -8.064
Cl 1.318 -1.990 -1.612 0.014 -0.526 -0.329
C 1.505 0.652 -1.301 -9.997 0.431 10.000
C -0.148 0.820 -1.743 5.873 2.929 -1.239
C -1.123 0.944 -0.662 1.378 -3.151 -4.710
C -2.001 -0.055 -0.869 -5.955 -6.849 0.673
C -3.210 -0.312 -0.054 5.046 6.594 3.983
C -3.125 0.706 1.143 -2.769 0.828 -0.719
C -2.235 1.836 1.121 -0.541 0.937 1.466
C -1.212 1.943 0.179 -2.799 -0.735 2.561
H 2.392 -3.004 0.634 -0.160 0.573 0.853
H 3.684 -2.509 1.968 -2.888 0.681 -1.559
H 1.965 -1.839 2.041 -2.239 -0.269 2.034
H 0.680 -0.829 0.062 -9.609 -1.642 7.327
H 1.475 1.480 -0.434 0.953 -1.340 -2.092
H 2.228 0.693 -1.905 5.263 0.281 -4.990
H -0.261 0.156 -2.554 -0.905 -0.915 -0.415
H 0.107 1.783 -2.180 -1.063 0.486 -0.510
H -1.928 -1.017 -1.591 0.750 2.894 1.129
H -3.747 -1.110 0.322 -1.163 -2.038 -0.860
H -4.068 0.829 1.965 2.810 -0.798 -2.295
H -2.248 2.729 1.863 -0.561 -2.025 -0.979
H -0.529 2.672 0.086 2.042 2.793 0.303

C=C[C@H](CCO)C[C@H](S)C=C

Energy above the relaxed shape: 2.789 eV

27
positions, forces
C -1.660 1.685 0.712 -2.783 1.387 3.712
C -1.340 0.476 0.486 -0.396 -6.396 1.841
C -0.513 -0.047 -0.638 1.897 1.492 1.114
C -1.183 -1.042 -1.420 -1.057 0.170 -6.033
C -2.403 -0.468 -2.225 -3.541 -4.529 0.572
O -3.688 -0.470 -1.355 3.721 4.591 1.798
C 0.823 -0.651 -0.130 -3.609 -0.387 2.319
C 1.604 0.252 0.690 2.837 1.545 2.297
S 2.186 1.665 -0.348 0.254 0.329 0.257
C 2.902 -0.422 1.272 -3.610 1.443 2.087
C 3.165 -0.551 2.582 0.669 0.678 -0.779
H -1.388 2.435 0.123 1.321 3.044 -2.562
H -2.289 1.995 1.570 0.477 -0.448 -0.560
H -1.767 -0.417 1.280 1.287 2.459 -2.258
H -0.271 0.776 -1.302 0.113 0.462 -0.046
H -1.522 -1.847 -0.876 -0.603 -2.036 1.143
H -0.515 -1.387 -2.335 -0.826 0.295 2.063
H -2.208 0.419 -2.748 0.158 1.631 -0.218
H -2.902 -1.202 -3.017 1.990 1.165 1.322
H -3.389 0.358 -0.677 -1.691 -3.355 -2.322
H 0.501 -1.464 0.564 0.321 0.165 -0.509
H 1.287 -1.080 -0.926 1.727 -1.067 -2.195
H 0.996 0.679 1.513 0.298 -0.324 -0.436
H 3.032 2.259 0.547 -0.508 -0.462 -0.358
H 3.398 -0.825 0.502 2.386 -1.679 -2.353
H 2.576 0.034 3.258 -0.385 -0.125 0.452
H 4.086 -0.984 2.984 -0.446 -0.045 -0.350